# Isomers of C15H10N2, computed (isolated molecules, 298.15 K, ±3 kJ/mol)

isomer,enthalpy above the lowest of these (kJ/mol)
N#CCc1ccc(-c2ccc(C#N)cc2)cc1,53
N#Cc1cc2cccc(-c3ccccc3)c2[nH]1,15
N#Cc1ccc2c(-c3ccccc3)c[nH]c2c1,10
N#Cc1c[nH]c2cc(-c3ccccc3)ccc12,8
N#Cc1cccc2cc(-c3ccccc3)[nH]c12,0